Calculated forces (±0.2 kcal/mol/Å), one bond to hydrogen stretched or pressed. Atoms in the order of the SMILES, hydrogens last

molecule                 bond    relaxed length (Å)  length (Å)  force on H, away from its neighbour (kcal/mol/Å)  energy above the relaxed shape (kcal/mol)
COC[C@H]1CC[C@H](O)C1=O  O8–H22  0.964               1.061       -78.4                                             4.2
COC(=O)NC(=S)NS          S9–H15  1.353               1.489       -48.5                                             3.7